Proton affinities, calculated (isolated molecules, 298.15 K, ±0.6 kcal/mol):

**N#CCC(Br)CCc1ccccc1**

ion formed: atom | proton affinity (kcal/mol)
[NH+]#CCC(Br)CCc1ccccc1: N | 192.5

**CC(=O)Nc1nc(C(C)(C)C)c[nH]1**

CC(=O)Nc1[nH]cc(C(C)(C)C)[nH+]1: N | 231.7

**CS(=O)(=O)c1ccc(C#N)nn1**

CS(=O)(=O)c1ccc(C#N)n[nH+]1: N | 200.4
CS(=O)(=O)c1ccc(C#N)[nH+]n1: N | 197.2
CS(=O)(=[OH+])c1ccc(C#N)nn1: O | 186.3
CS(=O)(=O)c1ccc(C#[NH+])nn1: N | 180.0

**CC(N)C(F)F**

CC([NH3+])C(F)F: N | 212.2

**CC(=O)Oc1cccc(C=CCCl)c1**

CC(=[OH+])Oc1cccc(C=CCCl)c1: O | 202.3
CC(=O)[OH+]c1cccc(C=CCCl)c1: O | 181.8

**N#Cc1ccc(C2COCO2)cc1**

[NH+]#Cc1ccc(C2COCO2)cc1: N | 196.5
N#Cc1ccc(C2COC[OH+]2)cc1: O | 188.3
N#Cc1ccc(C2C[OH+]CO2)cc1: O | 185.5

**CCC1CC(=O)N(C(N)=O)C1**

CCC1CC(=O)N(C(N)=[OH+])C1: O | 214.4
CCC1CC(=[OH+])N(C(N)=O)C1: O | 212.8

**CC(=O)Nc1ccc(N(C)C)cn1**

CC(=O)Nc1ccc(N(C)C)c[nH+]1: N | 237.5
CC(=[OH+])Nc1ccc(N(C)C)cn1: O | 231.7
CC(=O)Nc1ccc([NH+](C)C)cn1: N | 223.3

**COOCC(=O)OCBr**

COOCC(=[OH+])OCBr: O | 198.7
COOCC(=O)[OH+]CBr: O | 183.4

**C=Cc1nc(CO)co1**

C=Cc1[nH+]c(CO)co1: N | 220.5